Conformers (computed, isolated molecules, atoms numbered as in the SMILES, hydrogens last, ±0.4 kJ/mol)

OCC/C=C/Cl

conformer	shape	ΔE (kJ/mol)
1	H7-O1-C2-C3 -55°; O1-C2-C3-C4 65°; C2-C3-C4-C5 -108°	0.00
2	H7-O1-C2-C3 175°; O1-C2-C3-C4 -63°; C2-C3-C4-C5 -121°	3.84
3	H7-O1-C2-C3 179°; O1-C2-C3-C4 177°; C2-C3-C4-C5 117°	4.77
4	H7-O1-C2-C3 -77°; O1-C2-C3-C4 62°; C2-C3-C4-C5 113°	5.39
5	H7-O1-C2-C3 50°; O1-C2-C3-C4 -66°; C2-C3-C4-C5 -13°	7.37

13
OCC/C=C/Cl conformer 1, 0.00 kJ/mol
O -1.6242 -1.0299 0.5439
C -0.2606 -1.3469 0.7451
C 0.6466 -0.6314 -0.2503
C 0.6004 0.8512 -0.0527
C 0.0012 1.6695 -0.9125
Cl -0.0980 3.3764 -0.6703
H -1.7108 -0.0736 0.5748
H 0.0480 -1.1088 1.7683
H -0.1808 -2.4237 0.6133
H 1.6686 -0.9921 -0.1168
H 0.3282 -0.8871 -1.2613
H 1.0388 1.2617 0.8496
H -0.4573 1.3348 -1.8312

13
OCC/C=C/Cl conformer 2, 3.84 kJ/mol
O -0.3801 1.2303 -1.7013
C 0.7091 0.9626 -0.8290
C 0.5561 -0.4640 -0.3358
C -0.6923 -0.6501 0.4684
C -0.6717 -1.0770 1.7258
Cl -2.1056 -1.2783 2.6698
H -0.3410 2.1495 -1.9675
H 1.6607 1.0703 -1.3560
H 0.7025 1.6506 0.0207
H 0.5341 -1.1203 -1.2082
H 1.4313 -0.7309 0.2584
H -1.6351 -0.4082 -0.0035
H 0.2318 -1.3346 2.2582

13
OCC/C=C/Cl conformer 3, 4.77 kJ/mol
O -0.6317 -0.8458 -2.3131
C -0.5940 -0.8422 -0.8944
C -0.0173 0.4915 -0.4604
C -0.0010 0.6222 1.0294
C 1.1235 0.7454 1.7255
Cl 1.1490 0.8831 3.4471
H -0.9820 -1.6876 -2.6070
H -1.5984 -0.9650 -0.4779
H 0.0321 -1.6548 -0.5161
H 0.9900 0.5922 -0.8644
H -0.6269 1.2830 -0.9000
H -0.9474 0.6019 1.5566
H 2.1041 0.7761 1.2748

13
OCC/C=C/Cl conformer 4, 5.39 kJ/mol
O 0.5538 -1.8878 1.0898
C 1.1486 -0.6360 0.7882
C 0.6691 -0.0663 -0.5424
C -0.8047 0.1924 -0.5541
C -1.3208 1.4146 -0.6257
Cl -3.0216 1.7159 -0.6104
H -0.3407 -1.7323 1.3964
H 2.2202 -0.8191 0.7419
H 0.9625 0.0841 1.5890
H 1.2123 0.8592 -0.7439
H 0.9210 -0.7794 -1.3294
H -1.4741 -0.6573 -0.4939
H -0.7257 2.3120 -0.7054

CP(C)C[C@@H]1CO[C@@H](CN)C1(O)O

conformer	shape	ΔE (kJ/mol)
1	C1-P2-C4-C5 -178°; P2-C4-C5-C6 -76°; O7-C8-C9-N10 57°; C8-C9-N10-H28 177°; C8-C11-O12-H30 -19°; hydrogen bond O12-H···N10 1.81 Å	0.00
2	C1-P2-C4-C5 175°; P2-C4-C5-C6 -95°; O7-C8-C9-N10 57°; C8-C9-N10-H28 -65°; C8-C11-O12-H30 152°; hydrogen bond O13-H···N10 1.82 Å	4.13
3	C1-P2-C4-C5 81°; P2-C4-C5-C6 -179°; O7-C8-C9-N10 -165°; C8-C9-N10-H28 -76°; C8-C11-O12-H30 60°; hydrogen bond N10-H···O13 2.23 Å	8.17
4	C1-P2-C4-C5 79°; P2-C4-C5-C6 -179°; O7-C8-C9-N10 69°; C8-C9-N10-H28 84°; C8-C11-O12-H30 175°	11.10

CP(C)C[C@@H]1CO[C@H](CN)C1(O)O

conformer	shape	ΔE (kJ/mol)
1	C1-P2-C4-C5 80°; P2-C4-C5-C6 179°; O7-C8-C9-N10 -58°; C8-C9-N10-H28 64°; C8-C11-O12-H30 179°; hydrogen bond O13-H···N10 1.84 Å	0.00
2	C1-P2-C4-C5 -176°; P2-C4-C5-C6 -61°; O7-C8-C9-N10 -57°; C8-C9-N10-H28 65°; C8-C11-O12-H30 18°; hydrogen bond O12-H···N10 1.81 Å	5.30
3	C1-P2-C4-C5 80°; P2-C4-C5-C6 -179°; O7-C8-C9-N10 -169°; C8-C9-N10-H28 -172°; C8-C11-O12-H30 -179°; hydrogen bond O13-H···N10 1.96 Å	6.23
4	C1-P2-C4-C5 -48°; P2-C4-C5-C6 -78°; O7-C8-C9-N10 -57°; C8-C9-N10-H28 66°; C8-C11-O12-H30 20°; hydrogen bond O12-H···N10 1.81 Å	14.36

CC(=O)NN1CCC(C(C)(C)C)CC1

conformer	shape	ΔE (kJ/mol)
1	C1-C2-N4-N5 -5°; C2-N4-N5-C6 -113°; C7-C8-C9-C10 -174°; N4 on N5 equatorial; C9 on C8 equatorial	0.00
2	C1-C2-N4-N5 177°; C2-N4-N5-C6 65°; C7-C8-C9-C10 -176°; N4 on N5 equatorial; C9 on C8 equatorial	3.18
3	C1-C2-N4-N5 3°; C2-N4-N5-C6 -121°; C7-C8-C9-C10 59°; N4 on N5 axial; C9 on C8 equatorial	8.72
4	C1-C2-N4-N5 172°; C2-N4-N5-C6 -84°; C7-C8-C9-C10 64°; N4 on N5 equatorial; C9 on C8 equatorial	10.17
5	C1-C2-N4-N5 173°; C2-N4-N5-C6 -87°; C7-C8-C9-C10 177°; N4 on N5 axial; C9 on C8 equatorial	21.10

C=C[C@@H](O/C=C/[N+](=O)[O-])[Si](C)(C)C

conformer	shape	ΔE (kJ/mol)
1	C1-C2-C3-O4 -14°; C2-C3-O4-C5 -78°; C3-O4-C5-C6 3°; C5-C6-N7-O8 -180°; C2-C3-Si10-C11 -66°	0.00
2	C1-C2-C3-O4 142°; C2-C3-O4-C5 -73°; C3-O4-C5-C6 0°; C5-C6-N7-O8 179°; C2-C3-Si10-C11 -177°	0.24
3	C1-C2-C3-O4 -12°; C2-C3-O4-C5 -74°; C3-O4-C5-C6 179°; C5-C6-N7-O8 180°; C2-C3-Si10-C11 173°	2.28
4	C1-C2-C3-O4 -9°; C2-C3-O4-C5 -144°; C3-O4-C5-C6 -1°; C5-C6-N7-O8 0°; C2-C3-Si10-C11 180°	6.55
5	C1-C2-C3-O4 -7°; C2-C3-O4-C5 -131°; C3-O4-C5-C6 -172°; C5-C6-N7-O8 180°; C2-C3-Si10-C11 -61°	7.85

C=C[C@@H](O/C=C\[N+](=O)[O-])[Si](C)(C)C

conformer	shape	ΔE (kJ/mol)
1	C1-C2-C3-O4 -13°; C2-C3-O4-C5 -74°; C3-O4-C5-C6 -180°; C5-C6-N7-O8 178°; C2-C3-Si10-C11 -65°	0.00
2	C1-C2-C3-O4 132°; C2-C3-O4-C5 -67°; C3-O4-C5-C6 -179°; C5-C6-N7-O8 0°; C2-C3-Si10-C11 61°	2.52